## Tautomeric equilibria (calculated, isolated molecules, 298.15 K, ±0.4 to 0.8 kcal/mol)

| tautomer A | tautomer B | ΔH (A to B) (kcal/mol) | ΔG (A to B) (kcal/mol) |
| --- | --- | --- | --- |
| C=C(O)ON1CCC(S(C)(=O)=O)C1 | CC(=O)ON1CCC(S(C)(=O)=O)C1 | -22.7 | -23.3 |
| O=Cc1cccc(C(=O)C=C(O)O)c1 | O=Cc1cccc(C(=O)CC(=O)O)c1 | -3.3 | -4.2 |
| O=Cc1cccc(C(O)=CC(=O)O)c1 | O=Cc1cccc(C(=O)CC(=O)O)c1 | 3.2 | 2.4 |
| CS(=O)(=O)c1cc(C=O)[nH]n1 | CS(=O)(=O)c1cc(C=O)n[nH]1 | 0.2 | 0.2 |
| CS(=O)(=O)C1=CC(C=O)N=N1 | CS(=O)(=O)c1cc(C=O)n[nH]1 | -33.5 | -33.0 |
| CS(=O)(=O)C1=CC(=CO)N=N1 | CS(=O)(=O)c1cc(C=O)n[nH]1 | -24.2 | -24.3 |
| CN(C)CN=C(O)CC1CC1 | CN(C)CNC(=O)CC1CC1 | -10.1 | -10.6 |
| CN(C)CNC(O)=CC1CC1 | CN(C)CNC(=O)CC1CC1 | -23.7 | -23.6 |
| C=C(O)Nc1cnc(OC2CCC(OC)O2)nn1 | COC1CCC(Oc2ncc(NC(C)=O)nn2)O1 | -23.4 | -24.2 |
| COC1CCC(Oc2ncc(=NC(C)=O)[nH]n2)O1 | COC1CCC(Oc2ncc(NC(C)=O)nn2)O1 | -6.2 | -6.9 |
| C=C(O)N=c1cnc(OC2CCC(OC)O2)n[nH]1 | COC1CCC(Oc2ncc(NC(C)=O)nn2)O1 | -29.8 | -30.9 |
| COC1CCC(Oc2ncc(N=C(C)O)nn2)O1 | COC1CCC(Oc2ncc(NC(C)=O)nn2)O1 | -5.1 | -6.2 |
| NC=C(O)OCOc1ccccc1 | NCC(=O)OCOc1ccccc1 | -23.8 | -24.4 |
| N=CC(O)OCOc1ccccc1 | NCC(=O)OCOc1ccccc1 | -20.4 | -21.3 |
| O=[N+]([O-])c1cnn[nH]1 | O=[N+]([O-])c1c[nH]nn1 | -1.1 | -1.2 |
| [O-][N+](O)=C1C=NN=N1 | O=[N+]([O-])c1c[nH]nn1 | -23.4 | -23.7 |
| O=[N+]([O-])C1C=NN=N1 | O=[N+]([O-])c1c[nH]nn1 | -27.6 | -27.1 |
| O=[N+]([O-])c1cn[nH]n1 | O=[N+]([O-])c1c[nH]nn1 | 2.9 | 2.9 |